# Reaction thermochemistry, computed (isolated molecules, 298.15 K, machine-learned potential, ±0.04 eV)

| reaction | heat of reaction (eV) | ΔG (eV) |
| --- | --- | --- |
| CC(=O)CNS(=O)(=O)c1cccc(N)c1 + O (water) → CC(O)(O)CNS(=O)(=O)c1cccc(N)c1 | -0.316 | 0.200 |
| CC(=O)CNS(=O)(=O)c1cccc(N)c1 + C (methane) → CC=O (acetaldehyde) + CCNS(=O)(=O)c1cccc(N)c1 | 0.436 | 0.309 |
| CC(=O)CNS(=O)(=O)c1cccc(N)c1 + C#N (hydrogen cyanide) → CC(O)(C#N)CNS(=O)(=O)c1cccc(N)c1 | -0.480 | 0.021 |
| CC(=O)CNS(=O)(=O)c1cccc(N)c1 + CN (methylamine) → CN=C(C)CNS(=O)(=O)c1cccc(N)c1 + O (water) | -0.012 | 0.015 |
| CC(=O)CNS(=O)(=O)c1cccc(N)c1 + C (methane) → CC(C)=O (acetone) + CNS(=O)(=O)c1cccc(N)c1 | 0.211 | 0.064 |
| CC(=O)CNS(=O)(=O)c1cccc(N)c1 + ClCl (chlorine) → CC(=O)CNS(=O)(=O)c1cc(N)ccc1Cl + Cl (hydrogen chloride) | -1.115 | -1.104 |
| CC(=O)CNS(=O)(=O)c1cccc(N)c1 + ClCl (chlorine) → Nc1cccc(S(=O)(=O)NCC(=O)CCl)c1 + Cl (hydrogen chloride) | -1.050 | -1.015 |
| CC(=O)CNS(=O)(=O)c1cccc(N)c1 + O[N+](=O)[O-] (nitric acid) → CC(=O)CNS(=O)(=O)c1cc(N)ccc1[N+](=O)[O-] + O (water) | -1.083 | -1.011 |
| CC(=O)CNS(=O)(=O)c1cccc(O)c1 + O[N+](=O)[O-] (nitric acid) → CC(=O)CNS(=O)(=O)c1cc(O)ccc1[N+](=O)[O-] + O (water) | -1.008 | -0.944 |
| CC(=O)CNS(=O)(=O)c1cccc(O)c1 + ClCl (chlorine) → CC(=O)CNS(=O)(=O)c1cc(O)ccc1Cl + Cl (hydrogen chloride) | -1.097 | -1.078 |
| CC(=O)CNS(=O)(=O)c1cccc(O)c1 + C (methane) → CC (ethane) + O=CCNS(=O)(=O)c1cccc(O)c1 | 0.498 | 0.455 |
| CC(=O)CNS(=O)(=O)c1cccc(O)c1 + O[N+](=O)[O-] (nitric acid) → CC(=O)CNS(=O)(=O)c1cc(O)cc([N+](=O)[O-])c1 + O (water) | -1.224 | -1.156 |
| CC(=O)CNS(=O)(=O)c1cccc(O)c1 + ClCl (chlorine) → O=C(CCl)CNS(=O)(=O)c1cccc(O)c1 + Cl (hydrogen chloride) | -1.079 | -1.026 |
| CC(=O)CNS(=O)(=O)c1cccc(O)c1 + CN (methylamine) → CN=C(C)CNS(=O)(=O)c1cccc(O)c1 + O (water) | -0.080 | -0.039 |
| CC(=O)CNS(=O)(=O)c1cccc(O)c1 + CO (methanol) → COC(C)(O)CNS(=O)(=O)c1cccc(O)c1 | -0.351 | 0.242 |
| CC(=O)CNS(=O)(=O)c1cccc(O)c1 + NO (hydroxylamine) → CC(CNS(=O)(=O)c1cccc(O)c1)=NO + O (water) | -0.449 | -0.384 |
| CC(=O)CNS(=O)(=O)c1cccc(OC(C)=O)c1 + C#N (hydrogen cyanide) → CC(=O)Oc1cccc(S(=O)(=O)NCC(C)(O)C#N)c1 | -0.467 | 0.066 |
| CC(=O)CNS(=O)(=O)c1cccc(OC(C)=O)c1 + ClCl (chlorine) → CC(=O)CNS(=O)(=O)c1cccc(OC(C)=O)c1Cl + Cl (hydrogen chloride) | -0.963 | -0.948 |
| CC(=O)CNS(=O)(=O)c1cccc(OC(C)=O)c1 + NO (hydroxylamine) → CC(=O)Oc1cccc(S(=O)(=O)NCC(C)=NO)c1 + O (water) | -0.351 | -0.253 |
| CC(=O)CNS(=O)(=O)c1cccc(OC(C)=O)c1 + ClCl (chlorine) → CC(=O)Oc1cccc(S(=O)(=O)NCC(=O)CCl)c1 + Cl (hydrogen chloride) | -1.038 | -0.990 |
| CC(=O)CNS(=O)(=O)c1cccc(OC(C)=O)c1 + ClCl (chlorine) → CC(=O)CNS(=O)(=O)c1ccc(Cl)c(OC(C)=O)c1 + Cl (hydrogen chloride) | -1.157 | -1.129 |
| CC(=O)CNS(=O)(=O)c1cccc(OC(C)=O)c1 + [H][H] (hydrogen) → CC(=O)Oc1cccc(S(=O)(=O)NCC(C)O)c1 | -0.607 | -0.195 |
| CC(=O)CNS(=O)(=O)c1cccc(OC(C)=O)c1 + O (water) → CC(=O)Oc1cccc(S(=O)(=O)NCC(C)(O)O)c1 | -0.276 | 0.272 |
| CC(=O)CNS(=O)(=O)c1cccc(OC(C)=O)c1 + C (methane) → CC (ethane) + CC(=O)CNS(=O)(=O)c1cccc(OC=O)c1 | 0.467 | 0.454 |
| CC(=O)CNS(=O)(=O)c1cccc(S(C)(=O)=O)c1 + NO (hydroxylamine) → CC(CNS(=O)(=O)c1cccc(S(C)(=O)=O)c1)=NO + O (water) | -0.540 | -0.455 |
| CC(=O)CNS(=O)(=O)c1cccc(S(C)(=O)=O)c1 + O (water) → CC(O)(O)CNS(=O)(=O)c1cccc(S(C)(=O)=O)c1 | -0.218 | 0.288 |
| CC(=O)CNS(=O)(=O)c1cccc(S(C)(=O)=O)c1 + ClCl (chlorine) → CS(=O)(=O)c1cccc(S(=O)(=O)NCC(=O)CCl)c1 + Cl (hydrogen chloride) | -1.057 | -1.017 |
| CC(=O)CNS(=O)(=O)c1cccc(S(C)(=O)=O)c1 + O[N+](=O)[O-] (nitric acid) → CC(=O)CNS(=O)(=O)c1ccc([N+](=O)[O-])c(S(C)(=O)=O)c1 + O (water) | -0.798 | -0.759 |
| CC(=O)CNS(=O)(=O)c1cccc(S(C)(=O)=O)c1 + O[N+](=O)[O-] (nitric acid) → CC(=O)CNS(=O)(=O)c1cc([N+](=O)[O-])cc(S(C)(=O)=O)c1 + O (water) | -1.044 | -1.008 |
| CC(=O)CNS(=O)(=O)c1cccc(S(C)(=O)=O)c1 + C (methane) → CC(C)=O (acetone) + CNS(=O)(=O)c1cccc(S(C)(=O)=O)c1 | 0.288 | 0.127 |
| CC(=O)CNS(=O)(=O)c1cccc(S(C)(=O)=O)c1 + CN (methylamine) → CN=C(C)CNS(=O)(=O)c1cccc(S(C)(=O)=O)c1 + O (water) | 0.044 | 0.061 |
| CC(=O)CNS(=O)(=O)c1cccc(S(C)(=O)=O)c1 + [H][H] (hydrogen) → CC(O)CNS(=O)(=O)c1cccc(S(C)(=O)=O)c1 | -0.529 | -0.160 |